Proton affinities of NC=CCC1CC1 (computed, gas phase, 298.15 K, ±0.4 kcal/mol)

ion formed: atom | proton affinity (kcal/mol)
[NH3+]C=CCC1CC1: N | 216.2